Calculated enthalpies of isomers (isolated molecules, 298.15 K):

C7H12F3NS (±0.5 kcal/mol):

isomer	relative enthalpy (kcal/mol)
CC(C)[C@@H]1CSN[C@H]1C(F)(F)F	0.4
FCN[C@@H]1CC[C@@H](C(F)F)CS1	0.0

C12H20N2 (±0.6 kcal/mol):

isomer	relative enthalpy (kcal/mol)
C(#C[C@@H]1CCCCN1)C1CCNCC1	53.2
C(=N\[C@@H]1CC[C@@H]2NCCC[C@H]21)/C1CC1	42.1
CC(C)CNc1cccc(N(C)C)c1	20.7
c1cc(CCCC2CCNCC2)c[nH]1	18.0
CC(C)(C)CNc1cccc(CN)c1	10.5
CC(C)(C)c1ccnc(C(C)(C)C)n1	0.0

C12H13NO3 (±0.3 kcal/mol):

isomer	relative enthalpy (kcal/mol)
COC(=O)/C=N/C(=O)Cc1ccc(C)cc1	0.6
COC(=O)/C=N\C(=O)Cc1ccc(C)cc1	0.0

C7H9ClNP (±0.5 kcal/mol):

isomer	relative enthalpy (kcal/mol)
ClC[P@@H]Cc1ccncc1	6.5
CP(C)c1cccnc1Cl	0.0

C8H11NO2 (±0.2 kcal/mol):

isomer	relative enthalpy (kcal/mol)
C#CCC(=O)/C=C\[C@@H](O)CN	1.6
C#CCC(=O)/C=C/[C@@H](O)CN	0.0

C11H12N2O2 (±0.2 kcal/mol):

isomer	relative enthalpy (kcal/mol)
CC(=O)C[C@@H]1NC(=O)[C@H]1c1ccncc1	0.5
CC(=O)C[C@@H]1NC(=O)[C@@H]1c1ccncc1	0.0

C8H10O5 (±0.6 kcal/mol):

isomer	relative enthalpy (kcal/mol)
O=C(O)C[C@@H](O)/C=C/C(=O)[C@H]1CO1	42.1
CC#CCOC(=O)OCCC(=O)O	31.7
O=C(OCCO)OCc1ccco1	26.9
C=C[C@@H](OC(C)=O)OC(=O)CC=O	20.0
O=C(O)C[C@@H]1COC(=O)[C@H]1[C@@H]1CO1	18.9
CC(=O)CC(=O)C(=O)CCC(=O)O	2.5
C=CCC(=O)OC(=O)CCC(=O)O	0.4
C=C(C)CC(=O)OC(=O)CC(=O)O	0.0

C7H15BO4 (±0.5 kcal/mol):

isomer	relative enthalpy (kcal/mol)
C=C(C)C(CB(O)O)(OC)OC	45.8
CC(C)[C@@H](O)CC(=O)CB(O)O	12.5
CC(C)(C)[C@@H](CB(O)O)C(=O)O	0.0